# Calculated geometry (isolated molecules, Å, at the energy minimum)

## C=C[C@@H]1CCC(=O)[C@H](CN)C1, C9H15NO

26
C9H15NO
H -1.0039 -2.7591 0.0831
C -0.4208 -2.4489 -0.7918
H 3.1697 2.3500 0.7334
C -0.2398 -0.9427 -0.7438
H 0.5630 -2.9136 -0.7117
C -0.6140 1.7091 0.5444
H 3.2649 2.3289 2.5784
C 0.7557 1.0271 0.5314
H 1.2933 1.3470 -0.3680
H -1.9970 -2.6050 -2.0555
C 2.7262 2.0676 1.6794
O -2.6348 -0.7791 -0.7542
C 0.5779 -0.4920 0.4735
H -0.4922 2.7922 0.5634
H 1.1424 1.1540 2.6945
H 0.0765 -0.8260 1.3884
H -0.9668 -3.8585 -2.1646
H -0.9680 1.6476 -1.5787
N -1.0165 -2.8545 -2.0616
H -1.1393 1.4305 1.4629
H 1.5540 -0.9794 0.4508
C -1.5651 -0.2056 -0.7410
C -1.4575 1.2977 -0.6654
H 0.2902 -0.6302 -1.6503
H -2.4595 1.7190 -0.6259
C 1.5614 1.4235 1.7288

Rotational constants (GHz): 2.074, 0.658, 0.535

## C=C[C@@H]1CCC(=O)[C@@H](Cc2ccccc2)C1, C15H18O

34
C15H18O
C -2.5668 0.9161 -2.8268
C -2.4945 -0.8689 -0.7056
C 2.3737 0.2520 0.2459
C 1.6743 -1.9683 -0.7724
C 0.9647 0.7986 0.0257
H 1.7913 -1.1398 2.5903
H 3.0519 0.8072 -0.4109
H 0.7202 -1.5968 -1.1229
C -2.9847 -1.2775 -1.9398
H -1.7257 2.3350 -1.4532
C -0.0639 0.2569 1.0317
H -0.1108 -0.8309 0.9116
H -3.3431 -2.2895 -2.0682
H 0.9947 1.8881 0.1244
H -2.1055 0.5140 1.6268
C -3.0203 -0.3849 -3.0069
H -2.4759 -1.5667 0.1227
C -2.0312 0.4344 -0.5126
C -2.0765 1.3197 -1.5882
H 3.8123 0.1036 1.8591
H 1.9105 -2.9985 -0.9970
H -3.4021 -0.7006 -3.9674
C 1.8286 -0.0525 2.7025
C 2.5370 -1.2037 -0.1037
H 2.1122 0.1857 3.7253
C 2.8200 0.5234 1.6867
H -2.5946 1.6182 -3.6484
O -0.1855 1.1066 3.2730
H 2.8980 1.6024 1.8379
H 0.6230 0.5887 -0.9887
C -1.4563 0.8438 0.8155
H -1.4014 1.9313 0.8846
H 3.4789 -1.6440 0.2116
C 0.4474 0.4971 2.4379

Rotational constants (GHz): 0.912, 0.342, 0.291

## C=C[C@@H]1CCC(=O)[C@H](Cc2ccccc2)C1, C15H18O

34
C15H18O
C 1.3317 -2.7340 0.3576
H 1.9040 3.7479 0.0192
H 0.6986 -2.2033 4.1222
C -0.1057 3.1806 0.2863
H 1.5075 -2.8934 -0.6993
C -1.2238 1.1523 -2.7944
C -0.9131 -1.7693 -0.2392
C 2.3085 -3.0896 1.2796
H 0.2353 0.5316 0.8100
H -1.0309 -2.5468 -0.9942
C -1.5070 -0.1416 -2.0690
C 0.8819 -2.3527 3.0673
C -0.5477 -0.4614 -0.9377
C -0.1450 2.0438 -0.6870
H -2.1420 2.4723 -1.3586
H -1.8867 -1.6541 0.2395
H 0.4460 -0.5622 -1.3927
H 3.2396 -3.5202 0.9387
H -0.2568 1.0542 -3.2961
C -0.0927 -1.9992 2.1390
C -1.1546 2.3171 -1.8035
O -2.4479 -0.8521 -2.3493
H -0.8925 3.2367 -2.3269
C 2.0866 -2.8975 2.6399
H 2.8445 -3.1741 3.3589
H -1.0308 -1.5784 2.4781
H 0.9410 4.7410 1.2441
H 0.8496 1.9417 -1.1356
C 0.9676 3.9301 0.5309
H -1.0323 3.3861 0.8154
H -1.4682 0.8396 0.5107
C 0.1186 -2.1823 0.7736
H -1.9909 1.3036 -3.5504
C -0.4922 0.7337 0.0232

Rotational constants (GHz): 0.749, 0.329, 0.254

## C=C[C@@H]1CCC(=O)[C@H](Cl)C1, C8H11ClO

21
C8H11ClO
H -2.3702 1.3338 2.0559
H 1.2480 0.6416 1.6408
C 1.5062 -0.1321 -1.7022
C 0.0301 -0.1012 -2.0276
C 1.8439 0.6199 -0.4210
C -0.4854 0.1413 0.4381
Cl 3.5730 0.5472 -0.0486
H -0.2540 0.9348 -2.2335
H 1.6013 1.6722 -0.5794
H -0.5668 -1.6849 -0.6945
O 2.3196 -0.7189 -2.3698
C -1.2729 -0.4017 1.5900
H -2.7058 -0.1431 3.1143
C -2.1632 0.2976 2.2909
C 1.0153 0.0752 0.7403
C -0.7930 -0.6262 -0.8487
H 1.3099 -0.9619 0.9212
H -1.0842 -1.4397 1.8480
H -0.1295 -0.6872 -2.9294
H -0.7663 1.1903 0.2936
H -1.8560 -0.5570 -1.0783

Rotational constants (GHz): 1.882, 0.727, 0.555

## C=C[C@@H]1CCC(=O)[C@H](N(C)C)C1, C10H17NO

29
C10H17NO
H -0.9823 -1.4028 -1.4887
C 2.9022 1.5575 -0.7962
H -1.3754 -2.8001 0.5314
H 0.9529 -2.4748 -0.2154
O 2.0547 -0.2644 1.5580
H -0.9787 1.0828 -1.2868
C 0.5999 -1.9444 0.6741
H -4.8101 -1.0944 -0.0618
C 1.2321 2.5232 0.6325
C 1.2646 -0.5852 0.6974
H 1.6291 3.5082 0.3896
C -0.9230 -1.8108 0.6080
C -3.7604 -1.2782 0.1149
H -3.1559 -0.1727 -1.5435
C -0.6867 0.4421 -0.4538
C -1.3478 -0.9360 -0.5644
H 0.9229 -2.4986 1.5528
C 0.8437 0.3453 -0.4417
H 1.6987 2.1763 1.5593
H 0.1625 2.6340 0.7954
C -2.8341 -0.7754 -0.7000
H -1.0444 0.9164 0.4632
H 3.0499 0.9433 -1.6848
H -3.5054 -1.8835 0.9733
H -1.2849 -1.3629 1.5375
H 3.4899 1.1356 0.0261
N 1.4811 1.6440 -0.5014
H 3.2772 2.5573 -1.0127
H 1.1275 -0.1815 -1.3622

Rotational constants (GHz): 1.680, 0.589, 0.497

## C=C[C@@H]1CCC(=O)[C@H](N)C1, C8H13NO

23
C8H13NO
C 0.2382 0.7144 2.1782
H -1.6714 1.7415 0.5238
N 1.2003 -2.1888 -1.6976
H -0.3189 -0.0258 2.7459
H 1.0796 -2.3111 -2.6957
O -1.3858 -1.4619 -2.4487
H 1.2634 -0.1178 -1.7439
H -0.8138 1.4644 -1.7779
C -1.2857 0.7735 0.2037
H 0.9604 1.6861 3.9046
H 0.6491 -2.9280 -1.2768
H 0.7664 1.3948 0.2483
H -2.4093 0.7062 -1.6717
C 0.9341 1.6472 2.8255
H 1.7383 -0.8779 0.5412
H -1.9131 0.0085 0.6706
C -1.3818 0.6497 -1.3192
C 0.7062 -0.7493 0.2174
H 1.4992 2.3968 2.2866
C 0.1555 0.5985 0.6880
C 0.6477 -0.9101 -1.3027
C -0.7799 -0.6563 -1.7770
H 0.1215 -1.5547 0.6771

Rotational constants (GHz): 2.489, 0.861, 0.687